Relaxed molecules: calculated positions (Å); atoms in no particular order

| atom | x (Å) | y (Å) | z (Å) |
| --- | --- | --- | --- |
| C1 | 2.099 | -0.873 | -0.782 |
| O2 | 3.091 | -2.005 | 1.080 |
| C3 | -1.880 | 3.188 | -1.949 |
| H4 | 1.248 | -1.274 | -1.333 |
| H5 | -2.188 | 4.095 | -2.433 |
| H6 | 1.033 | 0.939 | 2.299 |
| C7 | -1.421 | 1.149 | -1.181 |
| O8 | -1.107 | 3.336 | -0.843 |
| H9 | 0.313 | 2.978 | 1.219 |
| C10 | -0.828 | 2.081 | -0.377 |
| C11 | 0.832 | -1.379 | 1.421 |
| C12 | 0.103 | -2.679 | 1.266 |
| H13 | 3.030 | -1.109 | -1.289 |
| H14 | 1.960 | 0.207 | -0.731 |
| C15 | -1.142 | -2.791 | 0.812 |
| C16 | 2.127 | -1.454 | 0.601 |
| H17 | 1.127 | -1.242 | 2.467 |
| H18 | 0.682 | -3.551 | 1.542 |
| C19 | 0.000 | 2.032 | 0.801 |
| C20 | -2.103 | 1.875 | -2.204 |
| H21 | -1.605 | -3.762 | 0.719 |
| H22 | -1.722 | -1.920 | 0.541 |
| H23 | -2.682 | 1.475 | -3.017 |
| C24 | 0.401 | 0.915 | 1.420 |
| H25 | -1.371 | 0.085 | -1.046 |
| O26 | 0.001 | -0.314 | 0.997 |

Bonds of each atom but hydrogen, with their lengths:
C1: H4 1.090, H13 1.086, H14 1.090, C16 1.500
O2: C16 1.209
C3: H5 1.073, O8 1.357, C20 1.356
C7: C10 1.366, C20 1.428, H25 1.074
O8: C3 1.357, C10 1.367
C10: C7 1.366, O8 1.367, C19 1.441
C11: C12 1.498, C16 1.535, H17 1.095, O26 1.416
C12: C11 1.498, C15 1.330, H18 1.082
C15: C12 1.330, H21 1.080, H22 1.081
C16: C1 1.500, O2 1.209, C11 1.535
C19: H9 1.081, C10 1.441, C24 1.339
C20: C3 1.356, C7 1.428, H23 1.075
C24: H6 1.083, C19 1.339, O26 1.360
O26: C11 1.416, C24 1.360

Double bonds: O2=C16, C12=C15, C19=C24
Aromatic bonds: C3:O8, C3:C20, C7:C10, C7:C20, O8:C10

SMILES: C=C[C@H](O/C=C\c1ccco1)C(C)=O

Atoms in the order of the SMILES: C15, C12, C11, O26, C24, C19, C10, C7, C20, C3, O8, C16, C1, O2


| atom | x (Å) | y (Å) | z (Å) |
| --- | --- | --- | --- |
| C1 | 2.020 | -0.576 | 1.803 |
| C2 | -1.803 | 0.099 | -2.372 |
| O3 | 0.183 | 0.390 | 0.969 |
| C4 | -0.434 | 0.715 | -2.013 |
| C5 | 1.775 | -1.100 | 0.498 |
| H6 | 0.377 | -1.308 | -1.869 |
| C7 | -1.638 | -0.848 | -1.164 |
| H8 | -2.061 | -0.412 | -0.261 |
| H9 | -2.668 | 0.757 | -2.385 |
| H10 | 0.300 | 2.465 | 4.947 |
| C11 | 0.504 | 1.850 | 4.106 |
| C12 | 0.740 | 1.150 | 3.152 |
| C13 | 0.653 | -0.485 | 0.035 |
| H14 | -1.755 | -0.448 | -3.312 |
| C15 | -0.112 | -0.580 | -1.222 |
| H16 | 2.352 | -1.837 | -0.030 |
| H17 | -1.969 | -1.879 | -1.260 |
| H18 | -0.547 | 1.553 | -1.327 |
| H19 | 0.241 | 0.992 | -2.819 |
| C20 | 1.027 | 0.324 | 2.043 |
| H21 | 2.817 | -0.823 | 2.480 |

Bonds of each atom but hydrogen, with their lengths:
C1: C5 1.427, C20 1.361, H21 1.074
C2: C4 1.544, C7 1.544, H9 1.087, H14 1.089
O3: C13 1.363, C20 1.368
C4: C2 1.544, C15 1.551, H18 1.089, H19 1.087
C5: C1 1.427, C13 1.361, H16 1.075
C7: C2 1.544, H8 1.088, C15 1.550, H17 1.087
C11: H10 1.062, C12 1.207
C12: C11 1.207, C20 1.412
C13: O3 1.363, C5 1.361, C15 1.475
C15: C4 1.551, H6 1.090, C7 1.550, C13 1.475
C20: C1 1.361, O3 1.368, C12 1.412

Triple bond: C11#C12
Aromatic bonds: C1:C5, C1:C20, O3:C13, O3:C20, C5:C13

SMILES: C#Cc1ccc(C2CCC2)o1

Atoms in the order of the SMILES: C11, C12, C20, C1, C5, C13, C15, C4, C2, C7, O3